Calculated positions (Å), relaxed molecules. Atoms in the order of the SMILES, hydrogens last

# O=C/C=C/[C@@H](O)CCO

Bonds of each atom but hydrogen, with their lengths:
O1: C2 1.211
C2: O1 1.211, C3 1.467, H10 1.106
C3: C2 1.467, C4 1.336, H11 1.082
C4: C3 1.336, C5 1.493, H12 1.086
C5: C4 1.493, O6 1.416, C7 1.530, H13 1.098
O6: C5 1.416, H14 0.963
C7: C5 1.530, C8 1.513, H15 1.091, H16 1.092
C8: C7 1.513, O9 1.430, H17 1.092, H18 1.093
O9: C8 1.430, H19 0.958

Double bonds: O1=C2, C3=C4

C5 [C@@H]: H13, O6, C7 clockwise seen from C4
C3=C4 E: C2 and C5 on opposite sides

19
O=C/C=C/[C@@H](O)CCO
O -1.207 -3.586 2.766
C -1.425 -2.832 1.844
C -0.407 -1.980 1.220
C -0.734 -1.156 0.220
C 0.213 -0.222 -0.459
O 0.007 -0.374 -1.852
C -0.029 1.218 -0.001
C 1.030 2.182 -0.488
O 0.996 2.205 -1.917
H -2.438 -2.747 1.409
H 0.603 -2.055 1.601
H -1.758 -1.128 -0.142
H 1.240 -0.504 -0.191
H 0.390 0.400 -2.279
H -1.012 1.539 -0.350
H -0.035 1.245 1.091
H 0.835 3.181 -0.092
H 2.015 1.858 -0.141
H 1.712 2.756 -2.237

# O=S1(=O)CCC=C1Cl

Bonds of each atom but hydrogen, with their lengths:
O1: S2 1.431
S2: O1 1.431, O3 1.429, C4 1.789, C7 1.775
O3: S2 1.429
C4: S2 1.789, C5 1.531, H9 1.086, H10 1.087
C5: C4 1.531, C6 1.506, H11 1.089, H12 1.090
C6: C5 1.506, C7 1.329, H13 1.080
C7: S2 1.775, C6 1.329, Cl8 1.699
Cl8: C7 1.699

Double bonds: O1=S2, S2=O3, C6=C7

13
O=S1(=O)CCC=C1Cl
O -2.016 0.833 0.920
S -1.241 0.629 -0.266
O -1.773 1.001 -1.539
C -0.593 -1.038 -0.299
C 0.779 -0.983 0.379
C 1.280 0.435 0.293
C 0.366 1.344 -0.029
Cl 0.540 3.029 -0.154
H -1.312 -1.679 0.202
H -0.514 -1.308 -1.349
H 1.471 -1.670 -0.106
H 0.708 -1.279 1.426
H 2.305 0.689 0.521

# N#CCc1cc(B(O)O)n[nH]1

Bonds of each atom but hydrogen, with their lengths:
N1: C2 1.156
C2: N1 1.156, C3 1.462
C3: C2 1.462, C4 1.500, H12 1.089, H13 1.090
C4: C3 1.500, C5 1.373, N11 1.356
C5: C4 1.373, C6 1.412, H14 1.076
C6: C5 1.412, B7 1.557, N10 1.340
B7: C6 1.557, O8 1.360, O9 1.359
O8: B7 1.360, H15 0.958
O9: B7 1.359, H16 0.961
N10: C6 1.340, N11 1.336
N11: C4 1.356, N10 1.336, H17 1.006

Triple bond: N1#C2
Aromatic bonds: C4:C5, C4:N11, C5:C6, C6:N10, N10:N11

17
N#CCc1cc(B(O)O)n[nH]1
N 1.408 -3.885 -1.291
C 0.476 -3.211 -1.180
C -0.650 -2.294 -1.007
C -0.204 -0.985 -0.426
C -0.908 0.150 -0.106
C 0.050 1.050 0.411
B -0.093 2.499 0.963
O -1.321 3.083 0.976
O 0.990 3.174 1.429
N 1.268 0.491 0.404
N 1.089 -0.732 -0.104
H -1.125 -2.142 -1.975
H -1.383 -2.769 -0.355
H -1.964 0.320 -0.222
H -1.289 3.969 1.340
H 1.784 2.637 1.356
H 1.872 -1.355 -0.212

# CP(C)[C@@H](O)[C@@H](O)CC(F)F

Bonds of each atom but hydrogen, with their lengths:
C1: P2 1.833, H12 1.090, H13 1.089, H14 1.088
P2: C1 1.833, C3 1.830, C4 1.856
C3: P2 1.830, H15 1.089, H16 1.089, H17 1.090
C4: P2 1.856, O5 1.418, C6 1.533, H18 1.096
O5: C4 1.418, H19 0.961
C6: C4 1.533, O7 1.419, C8 1.521, H20 1.096
O7: C6 1.419, H21 0.964
C8: C6 1.521, C9 1.503, H22 1.090, H23 1.089
C9: C8 1.503, F10 1.376, F11 1.356, H24 1.087
F10: C9 1.376
F11: C9 1.356

C4 [C@@H]: H18, O5, C6 clockwise seen from P2
C6 [C@@H]: H20, O7, C8 clockwise seen from C4

24
CP(C)[C@@H](O)[C@@H](O)CC(F)F
C -1.455 0.156 -2.344
P 0.032 0.981 -1.661
C -0.654 2.644 -1.323
C 0.020 0.301 0.066
O -1.295 0.280 0.597
C 0.661 -1.092 0.064
O 2.035 -0.988 -0.277
C 0.601 -1.821 1.397
C 1.245 -1.075 2.532
F 0.442 -0.030 2.927
F 1.364 -1.887 3.612
H -1.680 0.604 -3.312
H -1.258 -0.902 -2.508
H -2.311 0.266 -1.682
H 0.086 3.248 -0.800
H -1.560 2.577 -0.722
H -0.881 3.135 -2.269
H 0.665 0.967 0.650
H -1.216 0.291 1.555
H 0.132 -1.717 -0.665
H 2.096 -0.468 -1.086
H 1.133 -2.766 1.285
H -0.430 -2.041 1.669
H 2.224 -0.664 2.299

# O[C@H]1C=C[C@H]([C@@H]2CO2)C=C1

Bonds of each atom but hydrogen, with their lengths:
O1: C2 1.431, H11 0.961
C2: O1 1.431, C3 1.496, C10 1.498, H12 1.093
C3: C2 1.496, C4 1.335, H13 1.082
C4: C3 1.335, C5 1.497, H14 1.083
C5: C4 1.497, C6 1.512, C9 1.498, H15 1.096
C6: C5 1.512, C7 1.461, O8 1.428, H16 1.085
C7: C6 1.461, O8 1.433, H17 1.082, H18 1.083
O8: C6 1.428, C7 1.433
C9: C5 1.498, C10 1.334, H19 1.084
C10: C2 1.498, C9 1.334, H20 1.082

Double bonds: C3=C4, C9=C10

C5 [C@H]: H15, C6, C9 anticlockwise seen from C4

20
O[C@H]1C=C[C@H]([C@@H]2CO2)C=C1
O 2.952 -1.290 1.279
C 2.199 -0.360 0.495
C 1.532 -1.052 -0.652
C 0.219 -1.000 -0.885
C -0.739 -0.204 -0.054
C -1.416 0.843 -0.910
C -2.821 1.194 -0.715
O -2.417 0.358 -1.806
C -0.080 0.444 1.125
C 1.232 0.392 1.358
H 2.328 -1.933 1.627
H 2.958 0.328 0.115
H 2.178 -1.639 -1.291
H -0.206 -1.532 -1.727
H -1.537 -0.867 0.298
H -0.753 1.583 -1.347
H -3.176 2.175 -1.001
H -3.385 0.688 0.059
H -0.724 0.993 1.803
H 1.655 0.879 2.227

# CO/C=C/[C@@H]1C[C@@H]1B(O)O

Bonds of each atom but hydrogen, with their lengths:
C1: O2 1.415, H11 1.085, H12 1.091, H13 1.091
O2: C1 1.415, C3 1.349
C3: O2 1.349, C4 1.340, H14 1.082
C4: C3 1.340, C5 1.489, H15 1.083
C5: C4 1.489, C6 1.490, C7 1.521, H16 1.084
C6: C5 1.490, C7 1.524, H17 1.080, H18 1.082
C7: C5 1.521, C6 1.524, B8 1.556, H19 1.082
B8: C7 1.556, O9 1.367, O10 1.365
O9: B8 1.367, H20 0.960
O10: B8 1.365, H21 0.960

Double bond: C3=C4

C3=C4 E: O2 and C5 on opposite sides

21
CO/C=C/[C@@H]1C[C@@H]1B(O)O
C -1.954 -0.343 -2.700
O -1.660 -1.292 -1.693
C -1.153 -0.797 -0.545
C -0.870 0.479 -0.251
C -0.389 0.889 1.097
C 0.863 1.681 1.255
C 0.807 0.255 1.791
B 1.770 -0.787 1.152
O 1.934 -0.967 -0.193
O 2.542 -1.535 1.993
H -2.360 -0.902 -3.537
H -2.689 0.382 -2.346
H -1.051 0.184 -3.012
H -0.973 -1.591 0.167
H -1.072 1.268 -0.965
H -1.181 1.173 1.780
H 0.879 2.490 1.970
H 1.464 1.843 0.370
H 0.709 0.192 2.867
H 1.264 -0.501 -0.699
H 3.118 -2.124 1.501

# NC[SiH2]OCCO

Bonds of each atom but hydrogen, with their lengths:
N1: C2 1.473, H8 1.011, H9 1.011
C2: N1 1.473, Si3 1.874, H10 1.097, H11 1.092
Si3: C2 1.874, O4 1.631, H12 1.479, H13 1.474
O4: Si3 1.631, C5 1.423
C5: O4 1.423, C6 1.512, H14 1.094, H15 1.091
C6: C5 1.512, O7 1.408, H16 1.090, H17 1.094
O7: C6 1.408, H18 0.973

18
NC[SiH2]OCCO
N -2.039 0.310 0.103
C -1.097 1.280 0.688
Si 0.335 1.606 -0.476
O 0.995 0.236 -1.066
C 1.705 -0.731 -0.301
C 0.872 -1.980 -0.122
O -0.217 -1.789 0.750
H -2.369 0.623 -0.800
H -2.854 0.198 0.690
H -1.558 2.239 0.954
H -0.702 0.851 1.611
H 1.331 2.424 0.250
H -0.165 2.327 -1.661
H 1.974 -0.332 0.681
H 2.621 -0.971 -0.843
H 1.499 -2.756 0.318
H 0.544 -2.326 -1.107
H -0.874 -1.209 0.327

# CCC[C@@H](Cl)C1CCC1

Bonds of each atom but hydrogen, with their lengths:
C1: C2 1.521, H10 1.090, H11 1.090, H12 1.090
C2: C1 1.521, C3 1.521, H13 1.091, H14 1.093
C3: C2 1.521, C4 1.515, H15 1.096, H16 1.093
C4: C3 1.515, Cl5 1.805, C6 1.506, H17 1.092
Cl5: C4 1.805
C6: C4 1.506, C7 1.542, C9 1.548, H18 1.092
C7: C6 1.542, C8 1.544, H19 1.087, H20 1.091
C8: C7 1.544, C9 1.544, H21 1.088, H22 1.087
C9: C6 1.548, C8 1.544, H23 1.087, H24 1.093

C4 [C@@H]: H17, Cl5, C6 clockwise seen from C3

24
CCC[C@@H](Cl)C1CCC1
C -0.029 -1.264 -3.464
C 0.595 -0.298 -2.468
C -0.213 -0.216 -1.182
C 0.376 0.685 -0.116
Cl 0.425 2.394 -0.696
C -0.392 0.642 1.179
C 0.179 1.365 2.415
C -0.307 0.178 3.275
C -0.348 -0.676 1.989
H -0.088 -2.270 -3.048
H 0.551 -1.317 -4.385
H -1.041 -0.952 -3.723
H 0.672 0.696 -2.911
H 1.614 -0.614 -2.231
H -0.293 -1.217 -0.744
H -1.231 0.117 -1.400
H 1.421 0.426 0.066
H -1.425 0.946 1.000
H -0.197 2.360 2.641
H 1.268 1.399 2.366
H -1.309 0.354 3.660
H 0.332 -0.159 4.087
H -1.164 -1.383 1.862
H 0.601 -1.194 1.829